Enthalpies of isomers (computed, isolated molecules, 298.15 K, ±1 kJ/mol)

C5H9BO4:

| isomer | relative enthalpy (kJ/mol) |
| --- | --- |
| COCC(=O)/C=C\B(O)O | 0.0 |
| COCC(=O)/C=C/B(O)O | 12.9 |

C7H14N2O3S2:

| isomer | relative enthalpy (kJ/mol) |
| --- | --- |
| C=CN1[C@H](O)SCC[C@]1(N)S(C)(=O)=O | 0.0 |
| C=CN1[C@H](O)SCC[C@@]1(N)S(C)(=O)=O | 8.5 |

C13H13FO3:

| isomer | relative enthalpy (kJ/mol) |
| --- | --- |
| O[C@H](Cc1ccco1)[C@H](O)c1ccc(F)cc1 | 0.0 |
| O[C@@H](Cc1ccco1)[C@H](O)c1ccc(F)cc1 | 0.3 |